# Computed enthalpies of isomers (isolated molecules, 298.15 K)

## C15H16N4O4S (±4 kJ/mol)

isomer: relative enthalpy (kJ/mol)
- CCOc1cccc(N(C#N)S(=O)(=O)c2ncncc2OCC)c1: 149
- CCOc1ncc(C(=O)Oc2cnc(C(=O)[C@H]3CCNC3)cn2)s1: 0

## C3H10BNO3 (±1.5 kJ/mol)

- NCCOCB(O)O: 125
- NC[C@H](CO)B(O)O: 78
- N[C@H](CO)CB(O)O: 59
- CC[C@](N)(O)B(O)O: 57
- NC[C@H](O)CB(O)O: 52
- C[C@](N)(O)CB(O)O: 24
- CN(C)COB(O)O: 0

## C11H12O2 (±2 kJ/mol)

- COc1ccc(/C=C/C=C/O)cc1: 92
- C=CCC(=O)OCc1ccccc1: 0